Conformers, computed (isolated molecules, atoms numbered as in the SMILES, hydrogens last, machine-learned potential, ±0.4 kJ/mol)

COC(=O)c1c(Cl)ccc(N(C/C=N/O)c2c[nH]cn2)c1NO:

{"conformer": "1", "shape": "C1-O2-C3-O4 1°; O2-C3-C5-C6 -117°; C9-C10-N11-C12 -65°; C10-N11-C12-C13 -95°; N11-C12-C13-N14 2°; hydrogen bond N22-H···N14 2.07 Å", "relative_energy_kj_per_mol": 0.00}
{"conformer": "2", "shape": "C1-O2-C3-O4 -3°; O2-C3-C5-C6 -47°; C9-C10-N11-C12 -111°; C10-N11-C12-C13 -135°; N11-C12-C13-N14 19°; hydrogen bond N22-H···O4 2.05 Å; hydrogen bond O23-H···N14 1.96 Å", "relative_energy_kj_per_mol": 1.97}
{"conformer": "3", "shape": "C1-O2-C3-O4 3°; O2-C3-C5-C6 44°; C9-C10-N11-C12 105°; C10-N11-C12-C13 144°; N11-C12-C13-N14 121°; hydrogen bond N22-H···O4 2.04 Å", "relative_energy_kj_per_mol": 2.97}
{"conformer": "4", "shape": "C1-O2-C3-O4 -1°; O2-C3-C5-C6 -72°; C9-C10-N11-C12 -76°; C10-N11-C12-C13 -91°; N11-C12-C13-N14 -122°", "relative_energy_kj_per_mol": 4.60}
{"conformer": "5", "shape": "C1-O2-C3-O4 -5°; O2-C3-C5-C6 -53°; C9-C10-N11-C12 -41°; C10-N11-C12-C13 100°; N11-C12-C13-N14 -117°; hydrogen bond N22-H···O4 2.01 Å", "relative_energy_kj_per_mol": 6.08}

COC(=O)c1c(Cl)ncnc1C(=O)S(N)(=O)=O:

{"conformer": "1", "shape": "C1-O2-C3-O4 3°; O2-C3-C5-C6 -38°; N10-C11-C12-O13 -61°; C11-C12-S14-N15 134°; C12-S14-N15-H22 69°; hydrogen bond N15-H···O4 2.23 Å", "relative_energy_kj_per_mol": 0.00}
{"conformer": "2", "shape": "C1-O2-C3-O4 -1°; O2-C3-C5-C6 -25°; N10-C11-C12-O13 90°; C11-C12-S14-N15 -134°; C12-S14-N15-H22 59°; hydrogen bond N15-H···O4 2.27 Å", "relative_energy_kj_per_mol": 4.86}
{"conformer": "3", "shape": "C1-O2-C3-O4 3°; O2-C3-C5-C6 -89°; N10-C11-C12-O13 173°; C11-C12-S14-N15 -175°; C12-S14-N15-H22 68°", "relative_energy_kj_per_mol": 7.80}
{"conformer": "4", "shape": "C1-O2-C3-O4 4°; O2-C3-C5-C6 -145°; N10-C11-C12-O13 68°; C11-C12-S14-N15 144°; C12-S14-N15-H22 65°", "relative_energy_kj_per_mol": 13.53}

COC(=O)c1c(F)cccc1B(O)OCS[C@H]1C[C@@H](CN)CCN1:

{"conformer": "1", "shape": "C1-O2-C3-O4 0°; O2-C3-C5-C6 -14°; C10-C11-B12-O13 90°; C11-B12-O13-H31 -178°; C11-B12-O14-C15 -14°; S16 on C17 equatorial; C20 on C19 equatorial; hydrogen bond N24-H···O14 2.25 Å", "relative_energy_kj_per_mol": 0.00}
{"conformer": "2", "shape": "C1-O2-C3-O4 -2°; O2-C3-C5-C6 -49°; C10-C11-B12-O13 -157°; C11-B12-O13-H31 -1°; C11-B12-O14-C15 176°; S16 on C17 equatorial; C20 on C19 equatorial; hydrogen bond O13-H···O4 1.77 Å", "relative_energy_kj_per_mol": 5.61}
{"conformer": "3", "shape": "C1-O2-C3-O4 4°; O2-C3-C5-C6 -148°; C10-C11-B12-O13 59°; C11-B12-O13-H31 -174°; C11-B12-O14-C15 -2°; S16 on C17 equatorial; C20 on C19 equatorial", "relative_energy_kj_per_mol": 9.56}
{"conformer": "4", "shape": "C1-O2-C3-O4 0°; O2-C3-C5-C6 -1°; C10-C11-B12-O13 84°; C11-B12-O13-H31 -178°; C11-B12-O14-C15 -178°; S16 on C17 equatorial; C20 on C19 equatorial", "relative_energy_kj_per_mol": 16.48}

COC(=O)c1c(F)cccc1OC:

{"conformer": "1", "shape": "C1-O2-C3-O4 -1°; O2-C3-C5-C6 -71°; C10-C11-O12-C13 -3°", "relative_energy_kj_per_mol": 0.00}
{"conformer": "2", "shape": "C1-O2-C3-O4 -2°; O2-C3-C5-C6 103°; C10-C11-O12-C13 1°", "relative_energy_kj_per_mol": 0.26}
{"conformer": "3", "shape": "C1-O2-C3-O4 -2°; O2-C3-C5-C6 -58°; C10-C11-O12-C13 -83°", "relative_energy_kj_per_mol": 5.77}
{"conformer": "4", "shape": "C1-O2-C3-O4 -3°; O2-C3-C5-C6 118°; C10-C11-O12-C13 -63°", "relative_energy_kj_per_mol": 9.33}
{"conformer": "5", "shape": "C1-O2-C3-O4 -179°; O2-C3-C5-C6 -99°; C10-C11-O12-C13 -4°", "relative_energy_kj_per_mol": 22.05}